**Geometry and vibrations (computed, gas phase, Å, at the energy minimum)**

**Cc1ccccc1COc1cnc2c(n1)CCN2, C14H15N3O**

33
Cc1ccccc1COc1cnc2c(n1)CCN2
H 3.86 1.07 1.59
C 1.44 1.36 -2.56
H -4.13 0.59 0.00
C -3.45 -0.12 -0.47
H -3.67 -2.03 -1.47
H 4.28 -0.21 -1.61
H 1.79 2.14 1.81
C 0.93 1.65 -1.30
O 0.71 0.47 1.97
C 1.62 1.28 -0.15
H 3.05 0.45 -3.65
C 1.05 1.63 1.20
C 2.85 0.60 -0.25
H -5.18 -1.46 -0.73
C 2.65 0.69 -2.67
N -1.24 0.33 0.72
C -2.53 -1.65 1.06
H 3.05 -0.49 1.59
C -0.40 -0.20 1.60
C 3.34 0.31 -1.52
H 0.18 2.27 1.09
H -0.02 2.16 -1.20
N -3.74 -2.19 0.65
N -1.70 -2.18 1.94
C -0.62 -1.44 2.20
H 4.56 -0.28 0.69
C -4.10 -1.51 -0.61
H 0.10 -1.83 2.91
H 0.90 1.66 -3.45
C -2.30 -0.42 0.45
H -3.14 0.30 -1.43
C 3.62 0.20 0.97
H -3.79 -3.19 0.65

Vibrational wavenumbers, cm⁻¹: 17, 26, 41, 101, 104, 146, 161, 188, 211, 244, 285, 340, 382, 402, 414, 444, 450, 472, 508, 548, 554, 581, 605, 630, 645, 711, 731, 742, 751, 776, 786, 846, 859, 884, 890, 909, 951, 957, 975, 998, 1007, 1014, 1046, 1060, 1064, 1071, 1082, 1142, 1152, 1176, 1194, 1203, 1215, 1246, 1250, 1280, 1296, 1312, 1320, 1321, 1346, 1358, 1402, 1418, 1428, 1461, 1477, 1482, 1487, 1493, 1507, 1513, 1532, 1532, 1616, 1628, 1644, 1657, 3011, 3039, 3045, 3074, 3106, 3116, 3124, 3128, 3133, 3171, 3181, 3191, 3200, 3205, 3597
Zero-point energy: 712 kJ/mol
Entropy at 298.15 K (vibrations below 60 cm^-1 counted as 60): 512.0 J/(mol K)
Rotational constants (GHz): 0.784, 0.267, 0.228

**Cc1ccccc1Cc1cc2ncnc(C(N)=O)c2nn1, C15H13N5O**

34
Cc1ccccc1Cc1cc2ncnc(C(N)=O)c2nn1
C 1.62 -1.63 -3.39
C 0.62 -1.69 -4.36
C -0.92 0.46 2.39
H 3.33 0.32 -1.50
C -0.64 -0.23 0.11
C -0.38 0.28 -3.42
H 1.56 1.84 -1.20
N 0.17 1.87 0.93
C 0.57 1.42 -1.40
N -0.28 1.62 2.12
H 2.40 -2.38 -3.38
H 3.38 -1.44 -1.50
H -0.77 -0.94 -0.69
H -1.16 -0.76 -5.12
O -1.75 0.67 6.00
H 0.63 -2.48 -5.09
N -2.03 -0.98 3.92
C 0.62 0.34 -2.45
H -2.69 -2.76 3.12
C -1.29 1.05 4.94
C -0.38 -0.73 -4.37
N -1.77 -1.69 1.64
H -1.16 1.03 -3.43
C -1.41 0.16 3.70
C 2.73 -0.58 -1.40
H -0.05 2.26 -1.75
H -0.31 2.50 3.86
C -0.00 0.97 -0.08
N -0.67 2.23 4.76
C -2.18 -1.84 2.88
H -0.59 2.83 5.57
H 2.32 -0.58 -0.38
C 1.63 -0.62 -2.43
C -1.13 -0.51 1.39

Vibrational wavenumbers, cm⁻¹: 6, 13, 36, 48, 75, 114, 136, 148, 170, 220, 254, 260, 286, 318, 363, 378, 393, 403, 440, 446, 470, 487, 518, 529, 534, 557, 569, 617, 644, 680, 711, 715, 736, 752, 776, 791, 793, 854, 860, 866, 887, 908, 960, 964, 988, 999, 1001, 1009, 1030, 1061, 1068, 1088, 1133, 1138, 1155, 1177, 1200, 1215, 1217, 1253, 1271, 1298, 1320, 1333, 1360, 1375, 1379, 1386, 1419, 1444, 1468, 1483, 1492, 1496, 1506, 1533, 1589, 1598, 1619, 1628, 1640, 1657, 1779, 3034, 3049, 3092, 3095, 3129, 3169, 3175, 3193, 3198, 3204, 3208, 3502, 3699
Zero-point energy: 689 kJ/mol
Entropy at 298.15 K (vibrations below 60 cm^-1 counted as 60): 557.9 J/(mol K)
Rotational constants (GHz): 0.807, 0.153, 0.142

**Cc1ccccc1Cc1cnncn1, C11H11N3**

25
Cc1ccccc1Cc1cnncn1
H 0.99 -0.15 -1.82
C -0.94 -0.44 0.03
H -0.45 2.32 2.00
C -2.75 0.02 -1.52
C 1.52 -1.01 0.11
C 3.73 -0.95 0.47
N 3.01 -0.09 -1.51
C -2.88 1.29 -0.98
C -2.04 1.69 0.05
H 0.13 -1.44 1.63
C -1.78 -0.84 -1.01
H 4.58 -1.16 1.11
H 0.87 1.31 1.41
C 1.79 -0.40 -1.13
H -2.15 2.69 0.47
H -3.62 1.97 -1.37
H -1.67 -1.84 -1.42
H -3.39 -0.31 -2.32
N 2.52 -1.29 0.93
C -0.18 1.31 1.70
C -1.07 0.84 0.57
N 4.03 -0.38 -0.69
H -0.08 -2.39 0.17
C 0.12 -1.38 0.54
H -0.28 0.66 2.57

Vibrational wavenumbers, cm⁻¹: 19, 35, 63, 127, 160, 186, 260, 300, 315, 364, 402, 446, 469, 506, 537, 605, 630, 685, 737, 754, 771, 799, 848, 874, 886, 903, 958, 963, 989, 1001, 1004, 1010, 1060, 1067, 1069, 1129, 1146, 1177, 1193, 1212, 1237, 1253, 1306, 1317, 1323, 1336, 1358, 1421, 1469, 1474, 1483, 1496, 1505, 1531, 1566, 1598, 1628, 1656, 3035, 3045, 3095, 3100, 3130, 3168, 3175, 3192, 3197, 3205, 3207
Zero-point energy: 527 kJ/mol
Entropy at 298.15 K (vibrations below 60 cm^-1 counted as 60): 449.7 J/(mol K)
Rotational constants (GHz): 1.567, 0.423, 0.401

**Cc1ccccc1Cc1ncnn1C(=O)N[C@@H]1CCCOC1, C16H20N4O2**

42
Cc1ccccc1Cc1ncnn1C(=O)N[C@@H]1CCCOC1
C 3.50 -1.02 -1.77
H 4.49 -0.89 -1.34
C -1.73 1.35 3.37
H -2.90 -0.96 -3.76
H 4.04 -3.10 -0.00
C 2.49 -0.37 -0.83
N -1.16 -0.51 -2.69
O 2.08 -2.51 0.23
H -0.31 3.33 1.28
O 0.44 1.47 -0.24
H -1.27 1.86 4.21
C -1.76 2.00 2.13
C -2.43 -0.38 -2.98
C -2.35 1.34 1.05
H -3.38 -0.42 0.38
C -2.91 0.07 1.23
C 0.27 0.58 -1.06
C -2.41 1.99 -0.32
H -0.77 3.71 2.94
C -1.14 3.36 1.98
H 3.49 -0.52 -2.74
N 1.19 -0.30 -1.48
H 0.87 -1.04 -2.08
H 4.02 -3.01 -2.47
H -3.31 -1.54 2.58
C -2.28 0.09 3.54
H -1.87 4.09 1.62
H 1.62 -0.75 1.11
C 3.09 -3.15 -0.54
C -2.18 1.01 -1.42
C -2.88 -0.55 2.47
N -0.99 0.40 -1.69
H 2.79 0.66 -0.60
H -2.24 -0.39 4.51
N -3.11 0.54 -2.23
H 2.30 -2.69 -2.47
H 3.36 -1.09 1.00
H -3.40 2.42 -0.50
H -1.68 2.79 -0.39
C 2.40 -1.16 0.47
H 2.80 -4.20 -0.61
C 3.22 -2.52 -1.91

Vibrational wavenumbers, cm⁻¹: 10, 18, 40, 44, 68, 78, 88, 131, 154, 183, 194, 218, 234, 240, 255, 299, 309, 347, 382, 403, 424, 444, 455, 488, 499, 521, 530, 536, 547, 599, 670, 700, 714, 718, 754, 765, 772, 816, 821, 844, 870, 877, 883, 892, 901, 915, 931, 956, 966, 982, 998, 1012, 1028, 1055, 1058, 1064, 1071, 1099, 1125, 1132, 1148, 1177, 1187, 1199, 1201, 1216, 1232, 1234, 1242, 1255, 1291, 1301, 1303, 1318, 1323, 1332, 1351, 1359, 1363, 1385, 1395, 1400, 1413, 1418, 1421, 1464, 1480, 1488, 1495, 1498, 1499, 1508, 1512, 1516, 1534, 1560, 1572, 1629, 1654, 1789, 2978, 2986, 3036, 3037, 3042, 3069, 3086, 3089, 3098, 3103, 3113, 3117, 3126, 3144, 3168, 3172, 3189, 3204, 3270, 3610
Zero-point energy: 924 kJ/mol
Entropy at 298.15 K (vibrations below 60 cm^-1 counted as 60): 596.1 J/(mol K)
Rotational constants (GHz): 0.405, 0.201, 0.168

**Cc1ccccc1N(CCn1ccnc1)Cc1ccccc1, C19H21N3**

43
Cc1ccccc1N(CCn1ccnc1)Cc1ccccc1
C 0.82 0.53 3.50
C -2.55 -2.09 0.19
C 0.34 0.47 2.19
H -2.11 0.55 5.20
H -0.34 -3.39 -0.65
C -3.34 -0.43 -0.89
H 3.40 -0.87 -3.88
H 1.89 0.55 3.68
C -2.11 -0.69 -1.44
N 0.81 -0.24 -0.13
H 2.81 1.38 -4.77
C 1.37 0.18 -1.37
C 2.74 -0.21 -3.33
H -0.43 3.02 -1.87
H 0.34 0.63 5.59
C 2.23 -0.63 -2.11
C -1.43 0.53 4.36
N -3.61 -1.31 0.13
H 0.33 -1.80 1.11
C -0.05 0.57 4.58
H 1.66 -2.19 0.03
C 1.01 1.45 -1.88
H -2.41 -2.90 0.88
H 0.03 -2.21 -1.90
C -1.03 0.43 1.98
H -1.42 0.35 0.98
H 2.50 -1.61 -1.73
C -0.29 -2.33 -0.87
C 2.41 1.04 -3.82
H -0.72 1.77 -0.65
H 0.54 2.96 -0.40
C 1.32 0.46 1.04
H -4.05 0.33 -1.18
H 1.54 1.48 0.75
H -1.55 -0.22 -2.23
H 2.27 0.02 1.38
C 0.05 2.35 -1.16
C 1.56 1.85 -3.09
H 1.27 2.82 -3.49
C 0.70 -1.67 0.09
N -1.62 -1.76 -0.74
H -2.98 0.39 2.88
C -1.91 0.45 3.06

Vibrational wavenumbers, cm⁻¹: 29, 36, 45, 59, 68, 82, 99, 112, 149, 174, 178, 197, 237, 262, 298, 334, 346, 364, 386, 416, 454, 472, 483, 513, 523, 569, 588, 627, 635, 643, 671, 678, 712, 732, 738, 753, 755, 773, 814, 823, 826, 868, 870, 873, 901, 915, 932, 952, 958, 993, 995, 1002, 1006, 1018, 1020, 1039, 1048, 1054, 1062, 1073, 1096, 1102, 1102, 1136, 1138, 1171, 1178, 1190, 1194, 1215, 1224, 1228, 1249, 1263, 1292, 1307, 1317, 1320, 1325, 1342, 1356, 1385, 1392, 1404, 1414, 1422, 1439, 1477, 1486, 1487, 1491, 1500, 1512, 1513, 1531, 1532, 1538, 1547, 1624, 1632, 1649, 1652, 2952, 2967, 3035, 3067, 3084, 3097, 3102, 3123, 3135, 3164, 3170, 3182, 3184, 3191, 3199, 3199, 3206, 3208, 3246, 3252, 3272
Zero-point energy: 955 kJ/mol
Entropy at 298.15 K (vibrations below 60 cm^-1 counted as 60): 590.4 J/(mol K)
Rotational constants (GHz): 0.419, 0.230, 0.185

**Cc1ccccc1N(CN(C)C)[C@@H]1SC[C@@H](C(=O)O)[C@H]1C(N)=O, C16H23N3O3S**

46
Cc1ccccc1N(CN(C)C)[C@@H]1SC[C@@H](C(=O)O)[C@H]1C(N)=O
C 1.88 -0.63 -2.48
H -0.57 -0.58 3.91
C 0.96 -0.13 -0.23
C 1.56 1.03 3.58
H 2.25 0.44 4.17
H -0.07 2.27 -1.27
C -3.68 1.14 -0.60
H 1.45 1.44 -2.93
C -3.45 2.16 -1.51
H 0.83 1.49 4.27
H -0.21 -1.58 2.49
H -4.70 0.83 -0.39
N 0.92 0.17 2.60
N -0.35 -2.66 -0.34
H -4.01 -0.65 1.23
S 2.17 1.24 -0.61
O 4.07 -1.39 -2.92
O 3.14 -2.09 -1.01
H 0.54 1.89 1.52
H -4.27 2.64 -2.01
H -1.94 3.37 -2.46
C 0.68 -0.83 -1.56
H -2.68 -1.59 0.59
O 0.51 -3.07 -2.39
C -2.95 -0.63 1.02
C -2.64 0.49 0.06
N -0.25 0.23 0.49
C 0.05 0.94 1.74
C 0.29 -2.30 -1.47
H -0.54 -1.97 0.37
H -0.92 1.17 2.22
C -1.09 1.94 -1.10
C -1.32 0.89 -0.21
H 3.19 1.10 -2.78
H -0.17 -0.33 -2.04
H 0.94 -1.51 3.82
C 0.23 -0.93 3.24
H 1.52 -0.78 0.43
C -2.14 2.56 -1.76
H -2.41 -0.52 1.96
C 2.21 0.86 -2.39
H 2.11 1.82 3.08
H -0.65 -3.61 -0.24
H 1.64 -0.92 -3.50
C 3.06 -1.46 -2.03
H 4.78 -1.93 -2.57

Vibrational wavenumbers, cm⁻¹: 22, 32, 43, 51, 61, 68, 69, 90, 117, 124, 144, 148, 167, 188, 203, 218, 230, 236, 251, 274, 290, 299, 312, 320, 365, 393, 412, 428, 435, 454, 469, 470, 530, 563, 572, 585, 588, 601, 635, 646, 700, 710, 721, 742, 746, 768, 783, 786, 827, 859, 883, 892, 915, 970, 972, 1000, 1003, 1007, 1021, 1034, 1061, 1064, 1068, 1072, 1089, 1115, 1122, 1133, 1138, 1157, 1167, 1177, 1191, 1201, 1217, 1223, 1238, 1243, 1265, 1281, 1306, 1312, 1317, 1320, 1322, 1336, 1354, 1395, 1403, 1416, 1425, 1430, 1441, 1474, 1477, 1488, 1491, 1494, 1499, 1504, 1509, 1518, 1520, 1532, 1622, 1626, 1648, 1758, 1818, 2940, 2946, 2953, 3007, 3044, 3046, 3052, 3083, 3089, 3101, 3115, 3130, 3131, 3135, 3136, 3140, 3173, 3186, 3202, 3210, 3550, 3715, 3774
Zero-point energy: 1007 kJ/mol
Entropy at 298.15 K (vibrations below 60 cm^-1 counted as 60): 673.6 J/(mol K)
Rotational constants (GHz): 0.311, 0.205, 0.179